Geometry (computed, isolated molecules, Å, at the energy minimum)

25
C9H14OS
H 2.8296 2.1112 -1.4502
H 4.0266 0.9793 -2.2877
C 0.9631 -0.6702 0.4371
C 3.0863 1.1103 -1.7721
H -1.8360 -0.1431 3.6799
C -0.1885 -0.2645 -1.7417
C -1.5539 -0.8769 0.2826
H 2.5580 -0.9111 -1.8714
S -0.5763 0.9945 1.9720
C -1.5433 -0.1518 -1.0418
H 1.1660 -1.7077 0.1538
H 1.7662 -0.3548 1.1043
H -2.2586 1.5725 3.5132
C 2.2728 0.0826 -1.5365
C -2.0371 0.6566 2.9710
H -1.7530 0.9006 -0.8358
H -0.3855 -1.3864 1.9826
H -2.8871 0.3886 2.3485
H -2.3539 -0.5486 -1.6491
H -0.1950 0.3310 -2.6547
C -0.3658 -0.6367 1.1918
H 0.7926 1.2323 -0.5550
H -0.0123 -1.3029 -2.0397
O -2.4710 -1.5912 0.6308
C 0.9562 0.1864 -0.8321
SMILES: C=C[C@H]1CCC(=O)[C@H](SC)C1

25
C9H14OS
C 1.0054 0.6246 -0.2949
H -0.4366 -1.7546 -0.3030
C 0.5084 -0.2312 0.8781
C -1.2292 -3.2107 1.6987
C -1.3755 0.6963 -1.1828
C -0.1407 1.4862 -0.8136
S 2.4603 1.5405 0.2316
H -1.5708 -3.7470 2.5720
H -1.4816 -1.3171 2.5524
H 3.9089 2.7795 -1.1488
C -0.7176 -1.0687 0.5037
H -0.9294 -3.7970 0.8397
H 0.2539 0.4279 1.7139
H -1.1238 0.0419 -2.0224
H 2.2304 2.9527 -1.7025
H 3.1596 1.4697 -2.0725
O -0.0867 2.6901 -0.9063
H -2.1589 0.4954 0.8147
C -1.1754 -1.8804 1.6753
H -2.1447 1.3934 -1.5076
H 1.3177 -0.8794 1.2142
C -1.8382 -0.1587 -0.0013
H 1.2906 -0.0494 -1.1112
H -2.7026 -0.7572 -0.2885
C 2.9765 2.2532 -1.3389
SMILES: C=C[C@H]1CCC(=O)[C@@H](SC)C1

23
C8H11NO3
H -1.8654 -1.2364 0.7450
H -0.8463 -1.5614 -2.1845
N 1.2094 1.9568 0.8745
O 1.0531 2.7514 -0.0351
O 2.2137 -0.9402 2.2751
H -0.2425 -1.3900 2.6896
C 1.3227 -0.3830 1.6808
C -0.7946 -1.1059 0.5927
H -2.5381 -0.3167 -3.4095
H 1.4121 -0.8586 -1.0442
H 2.7227 0.6208 0.4051
C -1.1854 -0.5963 -1.8183
H -1.0022 0.8473 -0.2867
H -2.4654 1.0404 -2.1571
C 0.9527 0.0908 -0.7560
H -0.3908 -2.0816 0.3071
H -0.6111 0.2804 2.2384
C 1.6424 0.5534 0.5177
C -0.5515 -0.1155 -0.5497
C -0.1419 -0.6467 1.9026
C -2.1120 0.0761 -2.4981
H 1.1410 0.8069 -1.5528
O 1.0774 2.2081 2.0631
SMILES: C=C[C@H]1CCC(=O)[C@H]([N+](=O)[O-])C1

31
C14H16O
H 2.4822 -2.0796 -1.6135
H -0.4451 -1.0583 2.2904
C 0.7634 -0.1872 -0.4112
C 2.9909 -0.7126 -3.1132
C -0.5147 0.0055 2.4706
H -0.0711 -2.5843 -1.5059
H -0.8567 2.9397 0.8253
C -1.6588 -1.1500 -1.7697
C -0.7548 2.2478 1.6522
C -0.7389 2.7314 2.9571
H 2.7086 0.1513 -3.7011
H 3.9594 -1.1500 -3.3062
C -0.6102 1.8492 4.0217
H -0.8280 3.7934 3.1384
C 2.1719 -1.2120 -2.1891
H 0.9999 -1.0263 0.2506
C -0.6152 0.3839 -0.0236
C -1.6850 -0.6561 -0.3416
H -2.4371 -1.9004 -1.8897
H -0.5985 2.2196 5.0370
H -0.8122 1.2276 -0.6953
C -0.6411 0.8843 1.3932
H -0.2503 -2.0215 -3.1593
H 0.6338 0.2017 -2.5168
C -0.4993 0.4839 3.7738
H -1.8839 -0.3071 -2.4294
C -0.2736 -1.7002 -2.1179
H -0.4069 -0.2093 4.5981
O -2.4688 -1.0813 0.4757
C 0.8188 -0.6600 -1.8653
H 1.5213 0.5767 -0.2354
SMILES: C=C[C@H]1CCC(=O)[C@@H](c2ccccc2)C1

21
C8H12O
C 0.6988 0.4076 1.8551
H 1.6877 -1.1651 0.7518
C 1.1482 -0.2411 0.5432
H 0.0756 -0.3023 2.4077
C -0.0358 -0.5237 -0.3848
C -1.2745 1.4448 0.6212
C -0.1358 1.6400 1.5951
H -1.6362 0.5829 -1.3265
C 0.4229 -1.1640 -1.6572
H -1.7421 2.4087 0.4326
H 0.4133 -2.7895 -3.0003
H -0.7174 -1.2159 0.1229
H -0.6268 -2.9810 -1.4853
O 0.0992 2.7080 2.1172
H 1.5418 0.6833 2.4847
H -2.0115 0.7941 1.1018
H 1.1055 -0.5779 -2.2665
C 0.0519 -2.3743 -2.0709
C -0.7892 0.7779 -0.6685
H -0.1222 1.4614 -1.2023
H 1.8467 0.4261 0.0291
SMILES: C=CC1CCC(=O)CC1

21
C8H12O
C 1.1917 -1.7344 -0.5898
O -1.4803 -1.9129 0.0978
C -1.5943 1.5255 0.1674
H 0.1081 0.4795 -1.7666
H 0.3735 2.1294 0.7893
C 0.5728 0.6963 -0.8002
H 1.6177 0.9367 -0.9963
C 2.3433 -2.2557 -0.1721
H -2.7148 -0.0356 1.2138
C 0.5162 -0.5766 0.0687
H 1.0162 -0.3525 1.0175
H 0.6959 -2.1448 -1.4613
H 2.8470 -1.8728 0.7064
C -1.6855 0.2723 1.0445
H -0.0909 2.7451 -0.7869
C -0.1421 1.8689 -0.1396
H -1.2185 0.4793 2.0118
H 2.8086 -3.0815 -0.6897
H -2.1291 1.3433 -0.7681
C -0.9423 -0.8680 0.3910
H -2.0931 2.3585 0.6624
SMILES: C=C[C@H]1CCCCC1=O